Enthalpies of isomers of C6H8O2S (computed, gas phase, 298.15 K, ±0.19 kcal/mol)

{"isomer": "C=C/C(O)=C\\C(=O)CS", "relative_enthalpy_kcal_per_mol": 9.9}
{"isomer": "C=C/C(O)=C/C(=O)CS", "relative_enthalpy_kcal_per_mol": 0.0}